Bond lengths and angles, calculated (isolated molecules, atoms numbered as in the SMILES, hydrogens last)

O=C(COC(F)(F)F)C[C@@H](O)CF:

bond: length (Å)
O1=C2: 1.213
C2-C3: 1.515
C3-O4: 1.428
O4-C5: 1.342
C5-F6: 1.336
C5-F7: 1.317
C5-F8: 1.336
C2-C9: 1.501
C9-C10: 1.518
C10-O11: 1.414
C10-C12: 1.512
C12-F13: 1.386
C3-H14: 1.090
C3-H15: 1.090
C9-H16: 1.094
C9-H17: 1.092
C10-H18: 1.094
O11-H19: 0.962
C12-H20: 1.087
C12-H21: 1.090

angle: value (degrees)
O1-C2-C3: 117.5
O1-C2-C9: 123.3
C3-C2-C9: 119.2
C2-C3-O4: 109.5
C3-O4-C5: 114.9
O4-C5-F6: 112.3
O4-C5-F7: 108.2
O4-C5-F8: 112.3
F6-C5-F7: 108.6
F6-C5-F8: 106.7
F7-C5-F8: 108.6
C2-C9-C10: 111.9
C9-C10-O11: 111.9
C9-C10-C12: 111.3

CC#CC(=O)CCC(=O)SC:

bond: length (Å)
C1-C2: 1.457
C2#C3: 1.208
C3-C4: 1.451
C4=O5: 1.213
C4-C6: 1.511
C6-C7: 1.516
C7-C8: 1.514
C8=O9: 1.208
C8-S10: 1.765
S10-C11: 1.797
C1-H12: 1.088
C1-H13: 1.088
C1-H14: 1.088
C6-H15: 1.092
C6-H16: 1.090
C7-H17: 1.089
C7-H18: 1.092
C11-H19: 1.087
C11-H20: 1.085
C11-H21: 1.085

angle: value (degrees)
C1-C2-C3: 178.6
C2-C3-C4: 178.2
C3-C4-O5: 121.9
C3-C4-C6: 115.7
O5-C4-C6: 122.4
C4-C6-C7: 111.7
C6-C7-C8: 111.3
C7-C8-O9: 123.3
C7-C8-S10: 113.7
O9-C8-S10: 122.9
C8-S10-C11: 98.6

CSc1ccc(CN)s1:

bond: length (Å)
C1-S2: 1.809
S2-C3: 1.746
C3:C4: 1.370
C4:C5: 1.420
C5:C6: 1.369
C6-C7: 1.502
C7-N8: 1.462
C6:S9: 1.721
S9:C3: 1.727
C1-H10: 1.086
C1-H11: 1.087
C1-H12: 1.088
C4-H13: 1.079
C5-H14: 1.080
C7-H15: 1.090
C7-H16: 1.090
N8-H17: 1.012
N8-H18: 1.012

angle: value (degrees)
C1-S2-C3: 100.3
S2-C3-C4: 127.6
S2-C3-S9: 121.7
C4-C3-S9: 110.7
C3-C4-C5: 112.8
C4-C5-C6: 113.3
C5-C6-C7: 127.7
C5-C6-S9: 110.6
C7-C6-S9: 121.6
C6-C7-N8: 115.6
C6-S9-C3: 92.6

C=CCC(=O)O[C@@H](C)C=C:

bond: length (Å)
C1=C2: 1.331
C2-C3: 1.494
C3-C4: 1.510
C4=O5: 1.204
C4-O6: 1.343
O6-C7: 1.451
C7-C8: 1.516
C7-C9: 1.493
C9=C10: 1.331
C1-H11: 1.082
C1-H12: 1.080
C2-H13: 1.082
C3-H14: 1.094
C3-H15: 1.089
C7-H16: 1.089
C8-H17: 1.089
C8-H18: 1.089
C8-H19: 1.088
C9-H20: 1.084
C10-H21: 1.082
C10-H22: 1.080

angle: value (degrees)
C1-C2-C3: 123.6
C2-C3-C4: 112.5
C3-C4-O5: 125.2
C3-C4-O6: 110.6
O5-C4-O6: 124.1
C4-O6-C7: 115.8
O6-C7-C8: 108.9
O6-C7-C9: 106.2
C8-C7-C9: 112.5
C7-C9-C10: 123.2

CN(C)[C@@H]1N[C@@H]1CF:

bond: length (Å)
C1-N2: 1.452
N2-C3: 1.454
N2-C4: 1.424
C4-N5: 1.459
N5-C6: 1.475
C6-C7: 1.493
C7-F8: 1.393
C6-C4: 1.478
C1-H9: 1.088
C1-H10: 1.101
C1-H11: 1.088
C3-H12: 1.088
C3-H13: 1.101
C3-H14: 1.088
C4-H15: 1.093
N5-H16: 1.012
C6-H17: 1.083
C7-H18: 1.086
C7-H19: 1.089

angle: value (degrees)
C1-N2-C3: 111.7
C1-N2-C4: 110.6
C3-N2-C4: 110.2
N2-C4-N5: 115.3
N2-C4-C6: 120.1
N5-C4-C6: 60.3
C4-N5-C6: 60.5
N5-C6-C7: 113.9
N5-C6-C4: 59.2
C7-C6-C4: 120.7
C6-C7-F8: 109.1

C=CC(=C)CC(=O)O:

bond: length (Å)
C1=C2: 1.338
C2-C3: 1.462
C3=C4: 1.339
C3-C5: 1.506
C5-C6: 1.509
C6=O7: 1.203
C6-O8: 1.347
C1-H9: 1.080
C1-H10: 1.081
C2-H11: 1.084
C4-H12: 1.080
C4-H13: 1.081
C5-H14: 1.090
C5-H15: 1.088
O8-H16: 0.965

angle: value (degrees)
C1-C2-C3: 125.2
C2-C3-C4: 120.5
C2-C3-C5: 118.5
C4-C3-C5: 120.9
C3-C5-C6: 113.5
C5-C6-O7: 125.5
C5-C6-O8: 111.8
O7-C6-O8: 122.7